Bond strengths (computed, isolated molecules, 298.15 K, ±2 kJ/mol)

C#CN=CC=COc1ccccc1

bond,radicals formed,bond dissociation enthalpy (kJ/mol)
C-N,[C]#C + [N]=CC=COc1ccccc1,465.2
C-C,[CH]=NC#C + [CH]=COc1ccccc1,471.3
C-O,[CH]=CC=NC#C + [O]c1ccccc1,341.6
C-O,C#CN=CC=C[O] + [c]1ccccc1,300.3
C-H,[C]#CN=CC=COc1ccccc1 + [H],509.3
C-H,C#CN=[C]C=COc1ccccc1 + [H],417.4
C-H,C#CN=C[C]=COc1ccccc1 + [H],440.7
C-H,C#CN=CC=[C]Oc1ccccc1 + [H],457.2
C-H,C#CN=CC=COc1[c]cccc1 + [H],472.5
C-H,C#CN=CC=COc1c[c]ccc1 + [H],472.1
C-H,C#CN=CC=COc1cc[c]cc1 + [H],474.8

N#Cc1cccc(C=CCF)c1

bond,radicals formed,bond dissociation enthalpy (kJ/mol)
C-C,[C]#N + FCC=Cc1c[c]ccc1,558.9
C-C,N#Cc1c[c]ccc1 + [CH]=CCF,491.9
C-C,[CH]=Cc1cccc(C#N)c1 + [CH2]F,427.5
C-F,[CH2]C=Cc1cccc(C#N)c1 + [F],387.8
C-H,N#Cc1[c]ccc(C=CCF)c1 + [H],480.9
C-H,N#Cc1c[c]cc(C=CCF)c1 + [H],474.6
C-H,N#Cc1cc[c]c(C=CCF)c1 + [H],470.4
C-H,N#Cc1cccc([C]=CCF)c1 + [H],439.2
C-H,N#Cc1cccc(C=[C]CF)c1 + [H],460.5
C-H,N#Cc1cccc(C=C[CH]F)c1 + [H],334.3
C-H,N#Cc1[c]c(C=CCF)ccc1 + [H],475.6

COC(=N)Cc1ccc(C(F)(F)F)cc1

bond,radicals formed,bond dissociation enthalpy (kJ/mol)
C-O,[CH3] + N=C([O])Cc1ccc(C(F)(F)F)cc1,332.4
C-O,C[O] + N=[C]Cc1ccc(C(F)(F)F)cc1,416.8
C-C,CO[C]=N + [CH2]c1ccc(C(F)(F)F)cc1,345.6
C-C,[CH2]C(=N)OC + FC(F)(F)c1cc[c]cc1,408.6
C-C,COC(=N)Cc1cc[c]cc1 + F[C](F)F,462.4
C-F,COC(=N)Cc1ccc([C](F)F)cc1 + [F],498.5
C-H,[CH2]OC(=N)Cc1ccc(C(F)(F)F)cc1 + [H],415.6
N-H,COC(=[N])Cc1ccc(C(F)(F)F)cc1 + [H],415.0
C-H,COC(=N)[CH]c1ccc(C(F)(F)F)cc1 + [H],366.7
C-H,COC(=N)Cc1[c]cc(C(F)(F)F)cc1 + [H],475.0
C-H,COC(=N)Cc1c[c]c(C(F)(F)F)cc1 + [H],478.0